**Computed conformers (gas phase, atoms numbered as in the SMILES, hydrogens last, ±0.004 eV)**

CO[C@H]1OC[C@H](N[C@@H]2CCOC[C@H]3CCC[C@H]32)C[C@@H]1C(=O)O:

conformer: shape, ΔE (eV)
- 1: C1-O2-C3-O4 69°; C5-C6-N7-C8 57°; C6-N7-C8-C9 -174°; C18-C19-C20-O21 -66°; C19-C20-O22-H49 -180°; O2 on C3 equatorial; N7 on C6 equatorial; C20 on C19 equatorial, 0.000
- 2: C1-O2-C3-O4 69°; C5-C6-N7-C8 179°; C6-N7-C8-C9 -52°; C18-C19-C20-O21 -69°; C19-C20-O22-H49 -179°; O2 on C3 equatorial; N7 on C6 equatorial; C20 on C19 equatorial, 0.036
- 3: C1-O2-C3-O4 68°; C5-C6-N7-C8 -180°; C6-N7-C8-C9 -58°; C18-C19-C20-O21 -66°; C19-C20-O22-H49 -179°; O2 on C3 equatorial; N7 on C6 equatorial; C20 on C19 equatorial, 0.164
- 4: C1-O2-C3-O4 69°; C5-C6-N7-C8 81°; C6-N7-C8-C9 -136°; C18-C19-C20-O21 -70°; C19-C20-O22-H49 -179°; O2 on C3 equatorial; N7 on C6 equatorial; C20 on C19 equatorial, 0.186
- 5: C1-O2-C3-O4 64°; C5-C6-N7-C8 71°; C6-N7-C8-C9 -164°; C18-C19-C20-O21 9°; C19-C20-O22-H49 -179°, 0.200

N#Cc1ccc2ccc(CO)cc2n1:

- 1: C8-C9-C10-O11 -52°; C9-C10-O11-H21 -62°, 0.000
- 2: C8-C9-C10-O11 41°; C9-C10-O11-H21 -174°, 0.037

CCN1CNCC[C@H]1C(=O)NC1CCCC1:

- 1: C1-C2-N3-C4 -65°; C7-C8-C9-O10 -29°; C8-C9-N11-C12 177°; C9-N11-C12-C13 165°; C2 on N3 axial; C9 on C8 axial, 0.000
- 2: C1-C2-N3-C4 85°; C7-C8-C9-O10 -16°; C8-C9-N11-C12 -175°; C9-N11-C12-C13 -155°; C2 on N3 axial; C9 on C8 equatorial, 0.002
- 3: C1-C2-N3-C4 -65°; C7-C8-C9-O10 -27°; C8-C9-N11-C12 179°; C9-N11-C12-C13 -84°; C2 on N3 axial; C9 on C8 axial; hydrogen bond N11-H···N3 2.13 Å, 0.066
- 4: C1-C2-N3-C4 -77°; C7-C8-C9-O10 -75°; C8-C9-N11-C12 179°; C9-N11-C12-C13 -75°; hydrogen bond N11-H···N3 2.16 Å, 0.077
- 5: C1-C2-N3-C4 170°; C7-C8-C9-O10 -7°; C8-C9-N11-C12 -174°; C9-N11-C12-C13 -83°; C2 on N3 axial; C9 on C8 equatorial, 0.119